# Deprotonation enthalpies (computed, gas phase, 298.15 K, ±0.5 kcal/mol)

## NCN=CCBr

ion formed    atom  deprotonation enthalpy (kcal/mol)
[NH-]CN=CCBr  N     386.3

## CS(=O)c1ccc(N)o1

ion formed             atom  deprotonation enthalpy (kcal/mol)
CS(=O)c1ccc([NH-])o1   N     346.3
[CH2-]S(=O)c1ccc(N)o1  C     372.3

## O=Cc1ccc(S)o1

ion formed        atom  deprotonation enthalpy (kcal/mol)
O=Cc1ccc([S-])o1  S     321.6

## O=CCNC(=O)NCO

ion formed         atom  deprotonation enthalpy (kcal/mol)
O=C[CH-]NC(=O)NCO  C     342.1
O=CC[N-]C(=O)NCO   N     347.0
O=CCNC(=O)[N-]CO   N     348.7
O=CCNC(=O)NC[O-]   O     355.2

## CC(=O)Cc1ccco1

ion formed           atom  deprotonation enthalpy (kcal/mol)
CC(=O)[CH-]c1ccco1   C     353.8
[CH2-]C(=O)Cc1ccco1  C     362.8

## O=C(CCl)CB(O)O

ion formed          atom  deprotonation enthalpy (kcal/mol)
O=C([CH-]B(O)O)CCl  C     338.3
O=C([CH-]Cl)CB(O)O  C     344.2
O=C(CCl)CB([O-])O   O     347.3

## OCC(O)CC(F)(F)F

ion formed          atom  deprotonation enthalpy (kcal/mol)
[O-]C(CO)CC(F)(F)F  O     354.4
[O-]CC(O)CC(F)(F)F  O     356.4

## O=S(=O)(CBr)NCF

ion formed           atom  deprotonation enthalpy (kcal/mol)
O=S(=O)(CBr)[N-]CF   N     331.1
O=S(=O)([CH-]Br)NCF  C     353.9